Bonds broken and formed, computed (gas phase, 298.15 K, bond dissociation enthalpies in kcal/mol, machine-learned potential, ±0.6 kcal/mol):

CC(=O)CC(N)CC(C)(C)C + OO (hydrogen peroxide) → CO (methanol) + CC(C)(C)CC(N)CC(=O)O; broken C-C in CC(=O)CC(N)CC(C)(C)C 84.4, O-O in OO (hydrogen peroxide) 50.1; formed C-O in CO (methanol) 91.8, C-O in CC(C)(C)CC(N)CC(=O)O 110.1; ΔH 134.5 - 201.9 = -67.4 kcal/mol